Distorted molecules: calculated positions (Å) and forces (eV/Å, ±0.009); atoms in the order of the SMILES, hydrogens last

## C[C@@H](C=O)/C=C/C(F)(F)F

Energy above the relaxed shape: 2.512 eV

atom x y z Fx Fy Fz
C1 -0.497 0.302 -2.215 11.445 -6.504 6.444
C2 -0.754 0.487 -0.680 -0.305 -4.146 -2.523
C3 -2.176 -0.114 -0.477 2.344 2.150 3.326
O4 -2.865 -0.657 -1.249 -1.245 -1.147 -1.958
C5 0.243 -0.247 0.223 -4.609 -2.023 -6.453
C6 0.797 0.307 1.171 2.629 4.261 4.416
C7 1.749 -0.345 1.994 3.637 -2.848 5.037
F8 1.955 -1.687 1.835 -1.074 1.154 -0.668
F9 1.382 -0.273 3.393 0.372 0.428 -2.637
F10 3.042 0.128 1.959 -1.781 0.455 -0.268
H11 -0.377 -0.895 -2.440 -0.634 3.082 0.380
H12 0.642 0.724 -2.399 -2.922 -0.874 0.060
H13 -1.117 0.723 -2.726 -7.024 4.602 -5.975
H14 -0.723 1.471 -0.418 -0.342 2.804 0.734
H15 -2.441 0.064 0.582 -0.692 -0.313 0.128
H16 0.407 -1.263 0.002 0.212 -1.180 -0.266
H17 0.667 1.357 1.380 -0.008 0.097 0.224

Bond to hydrogen, length, relaxed length, force on H away from its neighbour:
C1–H11 1.224 1.088 -3.146
C1–H12 1.229 1.088 -3.018
C1–H13 0.907 1.088 10.303
C2–H14 1.019 1.095 2.887
C3–H15 1.106 1.104 0.238
C5–H16 1.053 1.084 1.228
C6–H17 1.078 1.081 0.139

## C[S@@](=O)C1=CCCS1(=O)=O

Energy above the relaxed shape: 11.769 eV

atom x y z Fx Fy Fz
C1 0.321 2.632 -0.334 16.366 3.006 -1.153
S2 1.393 1.631 0.904 -1.364 9.468 3.278
O3 0.513 2.263 2.180 2.878 -1.342 -1.889
C4 0.588 0.373 0.714 -7.841 -12.999 -4.498
C5 -0.529 -0.428 1.100 3.472 1.579 -0.006
C6 -1.040 -1.950 0.523 27.684 3.800 -3.321
C7 -0.519 -1.875 -0.914 1.208 -2.957 3.169
S8 0.809 -0.767 -1.211 4.957 0.753 6.667
O9 2.221 -1.457 -0.701 -4.974 1.719 -3.480
O10 0.411 0.126 -2.259 0.714 -0.422 -1.521
H11 0.837 3.697 -0.053 -1.639 -2.303 -0.708
H12 -0.562 2.655 -0.291 -12.578 -0.492 1.966
H13 0.642 2.442 -1.355 0.159 -0.254 -0.080
H14 -0.709 0.060 2.028 -1.645 -0.672 1.340
H15 -0.332 -2.716 1.345 -1.898 2.097 -2.707
H16 -1.775 -1.994 0.841 -22.503 -1.714 7.465
H17 -0.104 -2.853 -1.083 -0.215 -0.382 -1.001
H18 -1.423 -1.640 -1.263 -2.780 1.116 -3.519

Bond to hydrogen, length, relaxed length, force on H away from its neighbour:
C1–H11 1.216 1.087 -2.875
C1–H12 0.884 1.088 12.642
C1–H13 1.087 1.088 0.166
C5–H14 1.064 1.082 1.139
C6–H15 1.328 1.090 -3.897
C6–H16 0.802 1.088 23.676
C7–H17 1.076 1.086 0.422
C7–H18 0.997 1.088 4.015

## SN1C=CNC=C1

Energy above the relaxed shape: 3.830 eV

atom x y z Fx Fy Fz
S1 -0.021 -0.397 2.693 0.811 1.905 -2.439
N2 -0.213 -0.817 0.963 0.993 -0.116 -0.420
C3 0.994 -0.704 0.120 -1.633 -11.977 18.602
C4 1.199 -0.050 -0.793 0.660 10.324 -16.290
N5 0.043 0.811 -1.382 7.070 -0.391 -1.098
C6 -1.114 0.617 -0.852 4.197 -6.895 10.393
C7 -1.281 -0.184 0.321 0.166 2.188 -2.562
H8 0.372 0.939 2.316 -0.495 -1.503 1.144
H9 1.845 -1.341 0.631 -1.748 1.095 -1.352
H10 2.057 -0.346 -1.415 -0.392 1.308 -0.013
H11 0.061 0.768 -2.371 0.174 0.199 -0.882
H12 -1.855 0.911 -1.265 -9.130 3.836 -5.124
H13 -2.220 -0.300 0.803 -0.673 0.027 0.039

Bond to hydrogen, length, relaxed length, force on H away from its neighbour:
S1–H8 1.443 1.352 -1.826
C3–H9 1.179 1.078 -2.438
C4–H10 1.100 1.078 -0.650
N5–H11 0.990 1.005 0.876
C6–H12 0.898 1.077 11.148
C7–H13 1.062 1.078 0.610

## CC(C)(C)[C@@H]1COC(=O)[C@@H]1OC(F)(F)F

Energy above the relaxed shape: 2.002 eV

atom x y z Fx Fy Fz
C1 -1.809 0.049 -0.871 1.137 0.259 0.943
C2 -0.544 0.938 -0.630 -0.451 -1.279 1.890
C3 -0.372 1.802 -1.858 1.431 3.060 2.486
C4 -0.829 1.758 0.669 1.889 3.111 -2.513
C5 0.763 0.082 -0.399 0.512 3.079 -1.347
C6 1.095 -0.897 -1.529 -1.844 -1.390 1.302
O7 2.128 -1.664 -0.981 2.127 -0.957 1.329
C8 2.282 -1.539 0.439 -8.010 5.498 -6.435
O9 3.057 -2.000 1.064 7.329 -4.691 5.190
C10 1.131 -0.573 0.896 -2.483 -4.507 -5.050
O11 -0.030 -1.466 1.179 0.082 1.066 0.108
C12 -0.263 -1.699 2.467 2.067 -2.951 0.097
F13 0.758 -2.413 2.995 0.769 -0.602 -0.097
F14 -1.305 -2.473 2.578 -1.372 0.020 -0.172
F15 -0.330 -0.710 3.288 -1.020 2.543 0.430
H16 -2.636 0.751 -0.898 -0.344 -0.305 -0.389
H17 -1.675 -0.551 -1.757 -0.384 0.068 -0.522
H18 -1.945 -0.654 -0.043 -0.081 0.262 -0.099
H19 -1.267 2.396 -1.978 -0.337 0.044 -0.291
H20 0.487 2.618 -1.722 -1.510 -1.921 -0.379
H21 -0.216 1.195 -2.679 0.441 -0.915 -1.915
H22 -1.667 2.497 0.506 0.749 -0.955 0.305
H23 0.105 2.389 0.913 -1.232 -0.571 -0.569
H24 -0.930 1.212 1.535 -0.851 -1.601 1.680
H25 1.575 0.833 -0.501 -0.187 0.010 0.118
H26 1.391 -0.476 -2.514 -0.261 -0.229 0.908
H27 0.231 -1.625 -1.576 0.658 0.930 -0.782
H28 1.298 -0.030 1.693 1.176 2.921 3.773

Bond to hydrogen, length, relaxed length, force on H away from its neighbour:
C1–H16 1.085 1.091 0.075
C1–H17 1.078 1.089 0.343
C1–H18 1.095 1.087 -0.233
C3–H19 1.081 1.089 0.336
C3–H20 1.193 1.092 -2.445
C3–H21 1.033 1.092 2.127
C4–H22 1.129 1.090 -1.225
C4–H23 1.153 1.091 -1.431
C4–H24 1.029 1.090 2.348
C5–H25 1.111 1.097 -0.141
C6–H26 1.111 1.086 -0.961
C6–H27 1.131 1.088 -1.069
C10–H28 0.979 1.086 4.894

## C=CCC[C@@](C)(O)C#N

Energy above the relaxed shape: 0.888 eV

atom x y z Fx Fy Fz
C1 1.443 1.388 -1.941 0.577 -0.642 0.492
C2 0.755 1.747 -0.862 -2.346 0.757 1.024
C3 0.913 1.086 0.539 2.414 1.811 -1.326
C4 -0.277 0.295 0.999 -0.464 1.924 1.618
C5 -0.620 -0.927 0.271 -2.503 -0.163 -2.152
C6 -1.753 -1.689 0.937 2.303 -1.305 2.727
O7 -1.171 -0.605 -1.030 -1.231 -1.005 0.977
C8 0.524 -1.739 0.024 5.969 -4.015 0.327
N9 1.546 -2.388 -0.017 -4.420 2.780 -0.051
H10 2.197 0.610 -1.821 -0.053 0.144 -0.081
H11 1.340 1.779 -2.930 -0.276 0.395 -0.258
H12 -0.133 2.509 -0.910 1.842 -1.307 -0.113
H13 1.899 0.512 0.480 -1.454 0.283 0.299
H14 1.151 1.960 1.232 -0.582 -1.222 -0.530
H15 -1.189 0.957 1.060 0.828 -0.692 -0.281
H16 -0.082 -0.001 2.015 0.104 -0.101 0.647
H17 -2.054 -2.559 0.406 -0.290 -0.384 -0.772
H18 -1.392 -2.095 1.963 -0.453 0.732 -1.552
H19 -2.544 -1.036 1.150 -1.201 0.891 -0.025
H20 -0.553 -0.071 -1.474 1.237 1.119 -0.970

Bond to hydrogen, length, relaxed length, force on H away from its neighbour:
C1–H10 1.090 1.082 -0.148
C1–H11 1.068 1.080 0.410
C2–H12 1.171 1.087 -2.242
C3–H13 1.142 1.091 -1.413
C3–H14 1.141 1.093 -1.380
C4–H15 1.129 1.092 -1.090
C4–H16 1.076 1.090 0.658
C6–H17 1.063 1.088 0.782
C6–H18 1.161 1.087 -1.768
C6–H19 1.048 1.088 1.457
O7–H20 0.930 0.964 1.928

## FCBr

Energy above the relaxed shape: 0.705 eV

atom x y z Fx Fy Fz
F1 -0.397 -0.546 -1.197 -0.545 -0.516 -0.719
C2 -0.146 -0.077 0.051 -4.651 -2.708 0.655
Br3 1.299 0.814 0.061 6.248 3.852 0.039
H4 -0.939 0.596 0.352 -0.481 -0.393 0.035
H5 -0.014 -0.909 0.732 -0.572 -0.235 -0.010

Bond to hydrogen, length, relaxed length, force on H away from its neighbour:
C2–H4 1.083 1.083 0.118
C2–H5 1.083 1.083 0.105

## CP(C)NC(=S)N[SiH3]

Energy above the relaxed shape: 0.307 eV

atom x y z Fx Fy Fz
C1 2.435 0.463 -1.168 -2.805 -0.952 -0.330
P2 1.221 -0.545 -0.134 0.698 0.745 -0.991
C3 2.260 -0.700 1.314 -1.353 -1.438 1.310
N4 0.185 0.714 0.367 -0.906 0.380 0.166
C5 -1.201 0.697 0.271 0.767 1.373 0.749
S6 -2.135 1.991 0.803 0.358 -0.306 -0.118
N7 -1.772 -0.377 -0.243 -1.925 -0.301 -0.465
Si8 -3.543 -0.515 -0.479 0.670 1.092 0.694
H9 3.235 -0.149 -1.451 1.198 -0.835 -0.496
H10 2.756 1.300 -0.641 0.679 1.419 1.065
H11 1.873 0.808 -2.038 0.243 -0.105 -0.091
H12 3.015 -1.433 1.124 0.794 -0.166 -0.219
H13 2.634 0.217 1.692 0.605 0.884 0.160
H14 1.651 -1.161 2.125 0.254 0.355 -0.440
H15 0.528 1.566 0.809 -0.146 -0.307 -0.202
H16 -1.176 -1.087 -0.574 0.843 -0.968 -0.394
H17 -4.182 -0.503 0.856 -0.031 -0.057 -0.291
H18 -4.053 0.555 -1.367 0.072 -0.197 0.149
H19 -3.683 -1.796 -1.125 -0.019 -0.616 -0.257

Bond to hydrogen, length, relaxed length, force on H away from its neighbour:
C1–H9 1.046 1.091 1.539
C1–H10 1.040 1.092 1.891
C1–H11 1.092 1.088 -0.086
C3–H12 1.069 1.091 0.713
C3–H13 1.060 1.092 1.035
C3–H14 1.114 1.088 -0.606
N4–H15 1.019 1.010 -0.393
N7–H16 0.984 1.013 1.341
Si8–H17 1.480 1.468 -0.250
Si8–H18 1.481 1.468 -0.256
Si8–H19 1.441 1.478 0.664

## C=C[C@@H](N)[S@@](C)=O

Energy above the relaxed shape: 1.579 eV

atom x y z Fx Fy Fz
C1 0.849 1.974 -0.572 4.393 1.570 5.304
C2 1.128 0.819 0.031 1.822 1.115 -0.078
C3 0.602 -0.398 -0.408 -0.790 -3.288 2.852
N4 1.447 -1.480 -0.634 4.586 1.145 0.918
S5 -0.636 -1.090 0.970 0.862 0.973 0.089
C6 -1.927 0.047 0.598 0.405 0.384 6.023
O7 -1.114 -2.382 0.445 0.044 -0.739 -0.342
H8 0.090 1.990 -1.193 -3.299 0.673 -3.327
H9 1.358 2.901 -0.082 -1.267 -1.485 -1.519
H10 1.908 0.668 0.749 0.407 0.629 0.563
H11 -0.072 -0.288 -1.138 -2.420 0.288 -3.127
H12 2.314 -1.570 0.005 -2.224 0.441 -1.379
H13 1.039 -2.352 -0.739 -1.273 -1.724 -0.169
H14 -2.323 -0.155 -0.260 -2.347 -1.509 -5.179
H15 -2.669 -0.109 1.421 0.346 0.171 -0.828
H16 -1.642 1.056 0.629 0.753 1.357 0.199

Bond to hydrogen, length, relaxed length, force on H away from its neighbour:
C1–H8 0.981 1.081 4.670
C1–H9 1.166 1.080 -2.373
C2–H10 1.071 1.085 0.585
C3–H11 1.000 1.092 3.947
N4–H12 1.081 1.012 -2.636
N4–H13 0.968 1.015 2.107
C6–H14 0.966 1.088 5.876
C6–H15 1.119 1.086 -0.862
C6–H16 1.049 1.088 1.516